Reaction enthalpies from bond strengths (calculated, isolated molecules, 298.15 K, bond dissociation enthalpies in kcal/mol, from a machine-learned potential, ±0.6 kcal/mol):

Oc1ccc2c(C(F)(F)F)c[nH]c2c1 + CCl -> CO + FC(F)(F)c1c[nH]c2cc(Cl)ccc12; broken O-C in Oc1ccc2c(C(F)(F)F)c[nH]c2c1 111.3, C-Cl in CCl 83.6; formed O-C in CO 91.8, C-Cl in FC(F)(F)c1c[nH]c2cc(Cl)ccc12 96.9; ΔH 194.9 - 188.7 = 6.2 kcal/mol